Conformers (computed, gas phase, atoms numbered as in the SMILES, hydrogens last, ±0.1 kcal/mol)

C=C[C@@H](N)N/C=C\OC(F)(F)F:

| conformer | shape | relative energy (kcal/mol) |
| --- | --- | --- |
| 1 | C1-C2-C3-N4 10°; C2-C3-N4-H17 -180°; C2-C3-N5-C6 169°; C3-N5-C6-C7 143°; C6-C7-O8-C9 149° | 0.00 |
| 2 | C1-C2-C3-N4 128°; C2-C3-N4-H17 -175°; C2-C3-N5-C6 70°; C3-N5-C6-C7 -148°; C6-C7-O8-C9 -135° | 0.15 |
| 3 | C1-C2-C3-N4 116°; C2-C3-N4-H17 55°; C2-C3-N5-C6 59°; C3-N5-C6-C7 151°; C6-C7-O8-C9 132° | 0.19 |
| 4 | C1-C2-C3-N4 122°; C2-C3-N4-H17 -173°; C2-C3-N5-C6 -61°; C3-N5-C6-C7 148°; C6-C7-O8-C9 169° | 0.70 |
| 5 | C1-C2-C3-N4 -6°; C2-C3-N4-H17 -179°; C2-C3-N5-C6 73°; C3-N5-C6-C7 -146°; C6-C7-O8-C9 -160° | 1.34 |

CCC[C@@H](C(=O)O)c1ccncc1:

| conformer | shape | relative energy (kcal/mol) |
| --- | --- | --- |
| 1 | C1-C2-C3-C4 -179°; C2-C3-C4-C5 66°; C3-C4-C5-O6 35°; C4-C5-O7-H22 -177°; C3-C4-C8-C9 -65° | 0.00 |
| 2 | C1-C2-C3-C4 -179°; C2-C3-C4-C5 177°; C3-C4-C5-O6 34°; C4-C5-O7-H22 -177°; C3-C4-C8-C9 116° | 0.21 |
| 3 | C1-C2-C3-C4 -62°; C2-C3-C4-C5 -179°; C3-C4-C5-O6 35°; C4-C5-O7-H22 -177°; C3-C4-C8-C9 118° | 0.48 |
| 4 | C1-C2-C3-C4 63°; C2-C3-C4-C5 62°; C3-C4-C5-O6 39°; C4-C5-O7-H22 -178°; C3-C4-C8-C9 112° | 0.52 |
| 5 | C1-C2-C3-C4 179°; C2-C3-C4-C5 172°; C3-C4-C5-O6 -130°; C4-C5-O7-H22 179°; C3-C4-C8-C9 -56° | 1.15 |

NC[C@@H]1C[C@@H](Cc2ccccc2)C(=O)O1:

| conformer | shape | relative energy (kcal/mol) |
| --- | --- | --- |
| 1 | H16-N1-C2-C3 69°; N1-C2-C3-C4 58°; C4-C5-C6-C7 52°; C5-C6-C7-C8 -97° | 0.00 |
| 2 | H16-N1-C2-C3 -55°; N1-C2-C3-C4 178°; C4-C5-C6-C7 51°; C5-C6-C7-C8 -97° | 0.55 |
| 3 | H16-N1-C2-C3 77°; N1-C2-C3-C4 57°; C4-C5-C6-C7 -63°; C5-C6-C7-C8 -70° | 0.96 |
| 4 | H16-N1-C2-C3 -54°; N1-C2-C3-C4 172°; C4-C5-C6-C7 50°; C5-C6-C7-C8 82° | 1.33 |
| 5 | H16-N1-C2-C3 70°; N1-C2-C3-C4 58°; C4-C5-C6-C7 -68°; C5-C6-C7-C8 106° | 1.41 |

COC(=O)CC(=O)OC(=O)COc1ccccc1:

| conformer | shape | relative energy (kcal/mol) |
| --- | --- | --- |
| 1 | C1-O2-C3-O4 4°; O2-C3-C5-C6 88°; C3-C5-C6-O7 -11°; C5-C6-O8-C9 -151°; C6-O8-C9-O10 -143° | 0.00 |
| 2 | C1-O2-C3-O4 0°; O2-C3-C5-C6 175°; C3-C5-C6-O7 107°; C5-C6-O8-C9 157°; C6-O8-C9-O10 156° | 0.63 |
| 3 | C1-O2-C3-O4 -2°; O2-C3-C5-C6 -54°; C3-C5-C6-O7 136°; C5-C6-O8-C9 -157°; C6-O8-C9-O10 -136° | 0.98 |
| 4 | C1-O2-C3-O4 0°; O2-C3-C5-C6 169°; C3-C5-C6-O7 106°; C5-C6-O8-C9 -159°; C6-O8-C9-O10 -137° | 1.35 |
| 5 | C1-O2-C3-O4 1°; O2-C3-C5-C6 -147°; C3-C5-C6-O7 54°; C5-C6-O8-C9 -159°; C6-O8-C9-O10 -137° | 2.02 |

O[C@@H](Cc1ccc(Cl)cc1)c1ccc(F)cc1:

| conformer | shape | relative energy (kcal/mol) |
| --- | --- | --- |
| 1 | H18-O1-C2-C3 -178°; O1-C2-C3-C4 -176°; C2-C3-C4-C5 83°; O1-C2-C11-C12 -40° | 0.00 |
| 2 | H18-O1-C2-C3 -176°; O1-C2-C3-C4 -174°; C2-C3-C4-C5 87°; O1-C2-C11-C12 141° | 0.01 |
| 3 | H18-O1-C2-C3 -176°; O1-C2-C3-C4 66°; C2-C3-C4-C5 98°; O1-C2-C11-C12 -36° | 0.26 |
| 4 | H18-O1-C2-C3 54°; O1-C2-C3-C4 -60°; C2-C3-C4-C5 -81°; O1-C2-C11-C12 160° | 0.64 |
| 5 | H18-O1-C2-C3 55°; O1-C2-C3-C4 -178°; C2-C3-C4-C5 82°; O1-C2-C11-C12 -38° | 1.24 |

FC(F)CCCc1cccs1:

| conformer | shape | relative energy (kcal/mol) |
| --- | --- | --- |
| 1 | F1-C2-C4-C5 62°; C2-C4-C5-C6 178°; C4-C5-C6-C7 -61°; C5-C6-C7-C8 115° | 0.00 |
| 2 | F1-C2-C4-C5 57°; C2-C4-C5-C6 60°; C4-C5-C6-C7 54°; C5-C6-C7-C8 -118° | 0.37 |
| 3 | F1-C2-C4-C5 59°; C2-C4-C5-C6 179°; C4-C5-C6-C7 62°; C5-C6-C7-C8 69° | 0.68 |
| 4 | F1-C2-C4-C5 -66°; C2-C4-C5-C6 179°; C4-C5-C6-C7 179°; C5-C6-C7-C8 104° | 0.74 |
| 5 | F1-C2-C4-C5 -174°; C2-C4-C5-C6 -62°; C4-C5-C6-C7 -58°; C5-C6-C7-C8 -69° | 0.91 |